# Calculated bond lengths and angles of C[C@]1(NO)CC[C@H](C#N)[C@H](NN)C1 (isolated molecules, atoms numbered as in the SMILES, hydrogens last)

{"bond": "C1-C2", "length_angstrom": 1.524}
{"bond": "C2-N3", "length_angstrom": 1.475}
{"bond": "N3-O4", "length_angstrom": 1.440}
{"bond": "C2-C5", "length_angstrom": 1.532}
{"bond": "C5-C6", "length_angstrom": 1.525}
{"bond": "C6-C7", "length_angstrom": 1.533}
{"bond": "C7-C8", "length_angstrom": 1.468}
{"bond": "C8#N9", "length_angstrom": 1.157}
{"bond": "C7-C10", "length_angstrom": 1.533}
{"bond": "C10-N11", "length_angstrom": 1.454}
{"bond": "N11-N12", "length_angstrom": 1.428}
{"bond": "C10-C13", "length_angstrom": 1.519}
{"bond": "C13-C2", "length_angstrom": 1.529}

{"angle": "C1-C2-N3", "value_degrees": 111.8}
{"angle": "C1-C2-C5", "value_degrees": 110.2}
{"angle": "C1-C2-C13", "value_degrees": 110.0}
{"angle": "N3-C2-C5", "value_degrees": 105.4}
{"angle": "N3-C2-C13", "value_degrees": 109.1}
{"angle": "C5-C2-C13", "value_degrees": 110.3}
{"angle": "C2-N3-O4", "value_degrees": 108.8}
{"angle": "C2-C5-C6", "value_degrees": 113.4}
{"angle": "C5-C6-C7", "value_degrees": 111.0}
{"angle": "C6-C7-C8", "value_degrees": 110.2}
{"angle": "C6-C7-C10", "value_degrees": 109.6}
{"angle": "C8-C7-C10", "value_degrees": 110.6}
{"angle": "C7-C8-N9", "value_degrees": 176.9}
{"angle": "C7-C10-N11", "value_degrees": 110.1}